Reaction energies (computed, isolated molecules, 298.15 K, machine-learned potential, ±0.8 kcal/mol):

reaction: type; reaction enthalpy (kcal/mol)
Cc1nnc(B(O)O)n1B(O)O + chlorine, ClCl ⇌ OB(O)c1nnc(CCl)n1B(O)O + hydrogen chloride, Cl: chlorination of a saturated carbon; -16.4
Cc1nnc(Br)n1C(N)=O + hydrogen chloride, Cl ⇌ Cc1nnc(Cl)n1C(N)=O + hydrogen bromide, Br: exchange of bromine for chlorine; 0.5
Cc1nnc(Br)n1C(N)=O + water, O ⇌ Cc1nnc(Br)n1C(=O)O + ammonia, N: hydrolysis of the C(=O)-N bond; 4.2
Cc1nnc(Br)n1C(N)=O + chlorine, ClCl ⇌ NC(=O)n1c(Br)nnc1CCl + hydrogen chloride, Cl: chlorination of a saturated carbon; -24.8
Cc1nnc(C#N)s1 + methane, C ⇌ hydrogen cyanide, C#N + Cc1nnc(C)s1: exchange of groups with methane; -0.2
Cc1nnc(C#N)s1 + water, O ⇌ Cc1nnc(C(N)=O)s1: addition of water to the C≡N bond; -26.5
Cc1nnc(C#N)s1 + chlorine, ClCl ⇌ N#Cc1nnc(CCl)s1 + hydrogen chloride, Cl: chlorination of a saturated carbon; -23.5
Cc1nnc(C(F)(F)F)c2cccnc12 + chlorine, ClCl ⇌ FC(F)(F)c1nnc(CCl)c2ncccc12 + hydrogen chloride, Cl: chlorination of a saturated carbon; -24.5
Cc1nnc(C(F)(F)F)c2cccnc12 + chlorine, ClCl ⇌ Cc1nnc(C(F)(F)F)c2ccc(Cl)nc12 + hydrogen chloride, Cl: chlorination of the aromatic ring; -30.4
Cc1nnc(C(F)(F)F)c2cccnc12 + chlorine, ClCl ⇌ Cc1nnc(C(F)(F)F)c2c(Cl)ccnc12 + hydrogen chloride, Cl: chlorination of the aromatic ring; -20.6
Cc1nnc(C(F)(F)F)c2cccnc12 + nitric acid, O[N+](=O)[O-] ⇌ Cc1nnc(C(F)(F)F)c2ccc([N+](=O)[O-])nc12 + water, O: nitration of the aromatic ring with nitric acid; -26.0
Cc1nnc(C(N)=O)nc1C(N)=O + methane, C ⇌ Cc1nnc(C)c(C(N)=O)n1 + formamide, NC=O: exchange of groups with methane; 5.4
Cc1nnc(C(N)=O)nc1C(N)=O + water, O ⇌ Cc1nnc(C(N)=O)nc1C(=O)O + ammonia, N: hydrolysis of the C(=O)-N bond; 5.1
Cc1nnc(C(N)=O)nc1C(N)=O + chlorine, ClCl ⇌ NC(=O)c1nnc(CCl)c(C(N)=O)n1 + hydrogen chloride, Cl: chlorination of a saturated carbon; -24.0
Cc1nnc(C(N)=O)nc1C(N)=O + methane, C ⇌ Cc1nnc(C(N)=O)nc1C + formamide, NC=O: exchange of groups with methane; 6.9
Cc1nnc(C)[nH]1 + chlorine, ClCl ⇌ Cc1nnc(CCl)[nH]1 + hydrogen chloride, Cl: chlorination of a saturated carbon; -25.9
Cc1nnc(C=NOC#N)c(NN)n1 + water, O ⇌ Cc1nnc(C=NOC(N)=O)c(NN)n1: addition of water to the C≡N bond; -42.6
Cc1nnc(C=NOC#N)c(NN)n1 + chlorine, ClCl ⇌ N#CON=Cc1nnc(CCl)nc1NN + hydrogen chloride, Cl: chlorination of a saturated carbon; -24.2
Cc1nnc(C=NOC#N)c(NN)n1 + methane, C ⇌ C=NOC#N + Cc1nnc(C)c(NN)n1: exchange of groups with methane; 8.8
Cc1nnc(C=NOC#N)c(NN)n1 + hydrogen, [H][H] ⇌ Cc1nnc(CNOC#N)c(NN)n1: hydrogenation of the C=N bond; -14.1
Cc1nnc(F)s1 + chlorine, ClCl ⇌ Fc1nnc(CCl)s1 + hydrogen chloride, Cl: chlorination of a saturated carbon; -24.2